Calculated enthalpies of isomers (gas phase, 298.15 K)

**C8H12O2S (±0.9 kJ/mol)**

isomer	relative enthalpy (kJ/mol)
CC#C[C@H](CC=O)C[S@](C)=O	0.0
CC#C[C@H](CC=O)C[S@@](C)=O	3.3

**C8H8O4 (±0.9 kJ/mol)**

isomer	relative enthalpy (kJ/mol)
O=C1OC[C@H](O)[C@@H]1c1ccco1	0.0
O=C1OC[C@H](O)[C@H]1c1ccco1	1.0

**C13H16 (±1 kJ/mol)**

isomer	relative enthalpy (kJ/mol)
C(=C\CC1CC1)/Cc1ccccc1	0.0
C(=C/CC1CC1)/Cc1ccccc1	4.6

**C12H10N2O3 (±1.1 kJ/mol)**

isomer	relative enthalpy (kJ/mol)
C=CO[C@H](/C=C/c1ccc(C#N)cc1)[N+](=O)[O-]	0.0
C=CO[C@H](/C=C\c1ccc(C#N)cc1)[N+](=O)[O-]	5.5

**C7H16Si (±0.8 kJ/mol)**

isomer	relative enthalpy (kJ/mol)
CC[C@H]1CC[C@@H]([SiH3])C1	0.0
CC[C@H]1CC[C@H]([SiH3])C1	0.3

**C4H3FN2OS (±1.7 kJ/mol)**

isomer	relative enthalpy (kJ/mol)
NC(=O)c1nc(F)cs1	0.0
NC(=O)c1csc(F)n1	4.5

**C19H33ClS (±1.3 kJ/mol)**

isomer	relative enthalpy (kJ/mol)
Cl[C@H]1CCC[C@H](CC[C@H]2CCCCCSC2)[C@H]2CCC[C@@H]21	0.0
Cl[C@H]1CCC[C@H](CC[C@H]2CCCCCSC2)[C@@H]2CCC[C@@H]21	7.0
Cl[C@H]1CCC[C@H](CC[C@@H]2CCCCCSC2)[C@H]2CCC[C@H]21	13.2
Cl[C@H]1CCC[C@H](CC[C@@H]2CCCCCSC2)[C@@H]2CCC[C@@H]21	22.5

**C11H19NS2 (±1 kJ/mol)**

isomer	relative enthalpy (kJ/mol)
C1CC[C@]23CCCS[C@H]2SCN[C@H]3C1	0.0
C1CC[C@]23CCCS[C@@H]2SCN[C@@H]3C1	9.5
C1CC[C@]23CCCS[C@H]2SCN[C@@H]3C1	37.0
C1CC[C@]23CCCS[C@@H]2SCN[C@H]3C1	58.5